Reaction energies, calculated (gas phase, 298.15 K, ±1 kcal/mol):

reaction: heat of reaction (kcal/mol); ΔG (kcal/mol)
N#Cc1ncc(OC2CCc3ccsc32)cn1 + O[N+](=O)[O-] -> N#Cc1ncc(OC2CCc3ccsc32)c([N+](=O)[O-])n1 + O: -21.8; -20.4
N#Cc1ncc(OC2CCc3ccsc32)cn1 + O[N+](=O)[O-] -> N#Cc1ncc(OC2CCc3c([N+](=O)[O-])csc32)cn1 + O: -28.0; -26.3